**Calculated geometry and vibrations (gas phase, Å, at the energy minimum)**

**CCOC(=O)c1nnc(N(/C=N/O)c2nnsn2)nc1C=O, C9H8N8O4S**

Harmonic vibrations (cm^-1): 9, 16, 33, 44, 48, 63, 70, 92, 99, 126, 129, 146, 159, 204, 223, 236, 250, 301, 306, 334, 344, 354, 366, 391, 424, 457, 480, 517, 539, 562, 615, 661, 670, 694, 721, 773, 779, 797, 821, 835, 848, 881, 885, 904, 952, 979, 1009, 1016, 1038, 1076, 1104, 1129, 1158, 1208, 1210, 1241, 1258, 1281, 1321, 1339, 1378, 1383, 1405, 1422, 1433, 1451, 1495, 1499, 1504, 1512, 1516, 1560, 1596, 1706, 1772, 1797, 2996, 3053, 3091, 3131, 3140, 3160, 3218, 3847
Zero-point energy: 518 kJ/mol
Entropy at 298.15 K (vibrations below 60 cm^-1 counted as 60): 636.0 J/(mol K)
Rotational constants (GHz): 0.526, 0.131, 0.111

30
CCOC(=O)c1nnc(N(/C=N/O)c2nnsn2)nc1C=O
O 5.9480 0.9430 1.0425
N 4.6995 1.4851 1.3650
C -2.2012 0.7166 0.6528
H -4.4864 -1.8316 -1.4690
H -2.2396 1.5134 1.4102
O -1.8615 -1.7736 -2.1596
N 0.6569 -1.3329 -0.6627
H -5.0270 -2.5754 -2.9800
S 1.8174 4.4369 2.6693
H -2.6449 -2.7140 -3.7531
C 1.3892 0.4445 0.5635
N 1.8580 3.2378 3.8171
C 2.1998 2.2746 1.8838
C -0.8280 0.1869 0.3855
N 2.0779 2.1075 3.2334
N 0.1694 0.8985 0.8757
H -2.8652 -3.5803 -2.2174
C -1.6777 -1.8776 -0.8501
N 2.0859 3.4871 1.3938
C 3.7788 0.7746 0.8500
H 3.9332 -0.1117 0.2519
H -4.2728 -0.9760 -3.0019
N 1.6691 -0.6205 -0.1936
C -4.2574 -1.9535 -2.5245
H 6.5535 1.5473 1.4768
O -2.2595 -2.6167 -0.1014
C -2.9101 -2.6099 -2.7053
O -3.1727 0.3215 0.0603
N 2.4537 1.1585 1.0668
C -0.5865 -0.9601 -0.3799

**O=[N+]([O-])C/C=C/c1cccc(F)c1, C9H8FNO2**

Harmonic vibrations (cm^-1): 13, 19, 58, 81, 120, 224, 247, 290, 319, 384, 454, 461, 489, 525, 586, 600, 656, 688, 740, 769, 796, 847, 887, 912, 929, 963, 988, 996, 1005, 1022, 1096, 1129, 1173, 1184, 1215, 1271, 1302, 1315, 1340, 1344, 1374, 1408, 1480, 1488, 1524, 1616, 1636, 1659, 1709, 3086, 3148, 3172, 3186, 3195, 3204, 3214, 3222
Zero-point energy: 411 kJ/mol
Entropy at 298.15 K (vibrations below 60 cm^-1 counted as 60): 451.9 J/(mol K)
Rotational constants (GHz): 1.853, 0.313, 0.280

21
O=[N+]([O-])C/C=C/c1cccc(F)c1
H 0.7862 -1.2598 1.3456
C 2.7228 -0.8835 0.5629
H 3.5056 0.9102 -2.1692
F 3.3084 -1.5995 1.5353
O -3.4380 0.3588 2.4682
H -3.3122 0.4863 -0.7027
C 1.5220 0.5695 -1.4280
H -3.6515 -0.9756 0.2676
N -3.6055 0.7914 1.3394
H -1.3229 -0.8217 1.2743
H 1.0487 1.1430 -2.2131
C -3.0797 -0.0512 0.2094
H 4.5970 -0.4146 -0.3541
C 1.3491 -0.7702 0.5650
C 2.9061 0.4393 -1.4038
O -4.1606 1.8387 1.0542
C -0.7252 0.1504 -0.5107
H -1.0856 0.6971 -1.3760
C 0.7288 -0.0285 -0.4464
C 3.5254 -0.2937 -0.4007
C -1.6188 -0.2864 0.3826

**C=C[C@H]1CCOC[C@H]2NCC[C@](Cl)(S(C)(=O)=O)C[C@@H]12, C13H22ClNO3S**

Harmonic vibrations (cm^-1): 44, 62, 70, 82, 92, 130, 166, 177, 180, 197, 203, 230, 251, 262, 284, 291, 306, 325, 332, 350, 352, 369, 393, 423, 470, 479, 502, 519, 528, 549, 582, 620, 658, 706, 716, 768, 792, 814, 851, 860, 889, 929, 938, 945, 970, 972, 981, 988, 1002, 1015, 1025, 1042, 1051, 1070, 1077, 1093, 1128, 1150, 1162, 1177, 1187, 1193, 1212, 1237, 1255, 1266, 1282, 1294, 1309, 1324, 1328, 1339, 1348, 1349, 1355, 1360, 1371, 1373, 1388, 1406, 1411, 1419, 1431, 1439, 1458, 1459, 1466, 1484, 1486, 1496, 1500, 1506, 1512, 1519, 1691, 2976, 2982, 2984, 3000, 3031, 3034, 3055, 3058, 3062, 3068, 3079, 3086, 3090, 3097, 3115, 3118, 3150, 3159, 3168, 3192, 3242, 3525
Zero-point energy: 917 kJ/mol
Entropy at 298.15 K (vibrations below 60 cm^-1 counted as 60): 578.3 J/(mol K)
Rotational constants (GHz): 0.456, 0.282, 0.222

41
C=C[C@H]1CCOC[C@H]2NCC[C@](Cl)(S(C)(=O)=O)C[C@@H]12
C 1.7955 -1.0147 1.4074
Cl -0.2135 -2.7988 1.7990
H -2.5849 2.0683 -2.0974
H 2.5743 -4.3571 -0.9957
C 0.2560 1.7328 0.8838
H -2.4471 0.0241 -3.2608
C -2.1721 1.5833 -1.2093
H 2.4860 -0.6286 0.6574
C -0.9767 1.9340 1.7885
N 1.4373 1.4182 1.6950
H 3.0834 -3.3342 0.3716
H -1.8655 3.3702 -0.0123
H -1.1066 -0.7423 -4.2662
H 0.4887 2.6873 0.4051
C 2.2393 -3.8121 -0.1158
H -0.9189 2.9439 2.2157
C 1.4539 0.1221 2.3683
H -3.5131 2.7378 0.0032
H 0.5288 -0.1221 2.9060
H -1.1799 -0.4787 1.0232
C -0.6940 1.3090 -1.4540
C 0.5863 -1.6251 0.6987
H -0.2127 2.2737 -1.6625
H 2.2434 0.1745 3.1165
H 0.5853 0.2346 -2.8786
C -1.3893 -0.1154 -3.4332
H -1.0390 -1.1079 -0.5946
O -2.2397 1.7300 1.1999
O 0.0184 -3.2440 -1.3341
S 1.1463 -2.5806 -0.7559
C -2.4619 2.4505 -0.0005
H -0.9406 1.2299 2.6186
H 2.2993 -1.8099 1.9561
H 1.0998 0.5589 -0.6442
O 1.9241 -1.6706 -1.5516
H 1.5709 2.1503 2.3805
C -0.4745 -0.6293 0.2086
H 1.6964 -4.4668 0.5573
C -0.4572 0.4395 -2.6597
C 0.0916 0.7193 -0.2565
H -2.7180 0.6461 -1.0774

**C=C[C@H]1CCOC[C@H]2NCC[C@@](Cl)(S(C)(=O)=O)C[C@@H]12, C13H22ClNO3S**

Harmonic vibrations (cm^-1): 45, 54, 77, 92, 111, 134, 151, 169, 171, 189, 202, 210, 233, 267, 271, 290, 302, 327, 332, 352, 367, 394, 396, 427, 463, 490, 504, 529, 544, 570, 581, 617, 655, 698, 748, 759, 771, 830, 839, 872, 902, 914, 932, 941, 949, 968, 971, 984, 1010, 1021, 1026, 1047, 1074, 1084, 1092, 1113, 1129, 1146, 1166, 1177, 1180, 1192, 1216, 1251, 1262, 1278, 1295, 1300, 1306, 1325, 1339, 1344, 1350, 1364, 1368, 1373, 1379, 1388, 1397, 1401, 1412, 1419, 1428, 1437, 1455, 1456, 1464, 1470, 1488, 1490, 1500, 1503, 1509, 1520, 1683, 2980, 2981, 2992, 3012, 3024, 3033, 3047, 3049, 3053, 3067, 3072, 3075, 3086, 3099, 3108, 3112, 3146, 3160, 3171, 3198, 3234, 3523
Zero-point energy: 918 kJ/mol
Entropy at 298.15 K (vibrations below 60 cm^-1 counted as 60): 577.9 J/(mol K)
Rotational constants (GHz): 0.591, 0.204, 0.193

41
C=C[C@H]1CCOC[C@H]2NCC[C@@](Cl)(S(C)(=O)=O)C[C@@H]12
H -1.2394 -0.0375 -3.6545
H -1.9888 2.1352 -0.2296
H -0.8215 -0.2848 4.5733
C -0.8096 0.3059 -2.7136
C 0.9511 0.1489 1.5804
N -1.4072 1.3775 -0.5626
H 1.1919 0.4539 -1.0199
H -2.1264 -0.4685 0.1250
H 1.4683 -0.0816 3.6666
H 1.5091 -1.2246 -0.6586
O -1.7894 -0.0209 2.8309
H 1.9093 -0.3234 1.3282
H -0.2664 -1.4349 0.8489
O 0.3930 -1.6670 -4.5547
H 1.7738 3.4987 2.2158
C 1.6001 2.4509 2.4143
H 1.7862 2.1072 3.4229
O 2.1741 -0.4378 -3.3388
H -0.0480 1.0546 -2.9421
C -1.8957 0.9481 -1.8679
H 2.2775 -2.8301 -1.8323
H -1.3849 1.8095 1.9659
C 1.7837 -2.9518 -2.7906
C 0.7074 -0.4977 -0.8010
H 0.5702 -1.4188 2.9792
H -2.7424 0.2562 -1.7740
C -1.4053 0.2992 0.4291
C -0.6378 0.2152 3.6234
H -2.2482 1.8248 -2.4109
Cl -1.1845 -2.2424 -1.7842
H -0.5479 1.2878 3.8171
H -2.9732 1.1009 1.6355
C -1.9105 0.8741 1.7481
C -0.0436 -0.4123 0.5358
H 0.9960 -3.6955 -2.7498
C 0.6358 -0.3290 3.0030
H 1.0033 2.0548 0.4622
S 1.1189 -1.4108 -3.3473
H 2.5140 -3.2061 -3.5561
C -0.0732 -0.8633 -2.0635
C 1.1803 1.6356 1.4463

**C=C[C@H]1CCOC[C@@H]2NCC[C@](Cl)(S(C)(=O)=O)C[C@H]12, C13H22ClNO3S**

Harmonic vibrations (cm^-1): 44, 53, 60, 79, 107, 126, 140, 175, 183, 196, 216, 231, 244, 255, 265, 289, 302, 318, 323, 354, 362, 379, 400, 411, 446, 462, 495, 508, 540, 557, 571, 628, 692, 702, 728, 762, 790, 828, 854, 867, 887, 928, 942, 946, 955, 968, 972, 980, 992, 1004, 1038, 1043, 1058, 1070, 1089, 1106, 1138, 1168, 1168, 1183, 1187, 1190, 1212, 1245, 1263, 1281, 1286, 1297, 1303, 1315, 1318, 1327, 1344, 1347, 1357, 1370, 1377, 1389, 1393, 1396, 1404, 1422, 1424, 1429, 1460, 1462, 1466, 1468, 1478, 1489, 1497, 1507, 1515, 1520, 1687, 2966, 3005, 3007, 3016, 3023, 3043, 3052, 3054, 3068, 3070, 3073, 3077, 3089, 3100, 3110, 3118, 3137, 3170, 3171, 3196, 3231, 3555
Zero-point energy: 917 kJ/mol
Entropy at 298.15 K (vibrations below 60 cm^-1 counted as 60): 582.1 J/(mol K)
Rotational constants (GHz): 0.529, 0.212, 0.202

41
C=C[C@H]1CCOC[C@@H]2NCC[C@](Cl)(S(C)(=O)=O)C[C@H]12
C -0.1212 0.4361 -2.5924
C 0.6066 -0.4692 -1.6032
S -2.3593 -1.6157 2.2461
O -3.3895 -1.2770 1.3056
C 2.4791 1.7420 -0.4512
H -1.4697 -0.5175 4.1448
H -0.9426 2.1782 -0.4627
H 0.0972 -2.1602 -2.5953
O -2.3951 -2.8764 2.9232
C 3.4728 2.0166 0.3937
C 0.2851 2.7452 -2.1476
H 1.0384 1.7044 1.0701
H -1.5566 -0.1846 -0.1390
H -1.7348 -2.8596 -0.0225
H 2.6838 1.6620 -1.5119
H -1.1232 0.6863 -2.2314
H 1.1112 3.4366 -2.3053
H -0.6170 -3.6305 1.1075
H 0.1792 3.4822 -0.1649
H -3.2486 -0.4454 3.9957
H -0.2455 -0.1091 -3.5299
H 4.4851 2.1618 0.0447
H -0.8794 0.6180 1.2732
H -2.2429 0.6302 2.9942
O 0.6360 1.5900 -2.8874
C 0.2876 -2.7538 -0.6551
H 0.2729 -3.7401 -1.1181
H 1.2941 -2.6150 -0.2459
C 0.0791 2.5110 -0.6540
H 1.6527 -0.5182 -1.9359
H 3.2973 2.1024 1.4589
C -2.3009 -0.3430 3.4709
H -0.6174 3.1995 -2.5702
C -0.7566 -2.7704 0.4543
C -0.7857 -1.5140 1.3201
H 1.3849 -0.5223 0.3722
C 1.0604 1.5203 -0.0086
C -0.7189 -0.1906 0.5583
Cl 0.5342 -1.5856 2.5368
C 0.6205 0.0448 -0.1605
N -0.0534 -1.7695 -1.6770

**CN[C@H](Cc1cccc(C(C)(C)C)c1)c1ccccn1, C18H24N2**

Harmonic vibrations (cm^-1): 19, 36, 42, 50, 69, 87, 110, 127, 171, 194, 209, 233, 237, 260, 268, 284, 312, 324, 334, 345, 381, 387, 407, 420, 432, 474, 482, 534, 567, 587, 618, 630, 654, 708, 725, 759, 771, 796, 812, 832, 842, 902, 916, 920, 923, 946, 956, 962, 979, 986, 992, 1010, 1011, 1015, 1017, 1046, 1054, 1056, 1070, 1110, 1116, 1134, 1149, 1162, 1165, 1180, 1196, 1209, 1226, 1242, 1246, 1247, 1272, 1309, 1313, 1327, 1328, 1349, 1357, 1379, 1398, 1400, 1428, 1457, 1464, 1469, 1486, 1488, 1491, 1495, 1501, 1504, 1508, 1509, 1512, 1523, 1529, 1530, 1618, 1632, 1638, 1654, 2985, 3024, 3027, 3032, 3032, 3045, 3074, 3098, 3102, 3102, 3108, 3108, 3112, 3116, 3122, 3163, 3166, 3168, 3183, 3187, 3197, 3210, 3211, 3503
Zero-point energy: 1009 kJ/mol
Entropy at 298.15 K (vibrations below 60 cm^-1 counted as 60): 595.0 J/(mol K)
Rotational constants (GHz): 0.528, 0.254, 0.203

44
CN[C@H](Cc1cccc(C(C)(C)C)c1)c1ccccn1
N 2.3983 0.1753 1.3188
H 1.6729 0.9853 -1.8595
H 3.5785 3.8920 -0.0089
H -2.0802 -1.9483 1.9278
H 3.2287 -2.6828 -0.2511
C -0.8649 -2.7459 -0.4149
C -3.1937 -2.6188 -1.2637
H -0.4454 -2.5468 -1.4018
C 2.8257 -1.0719 1.1092
H 4.2872 3.8155 1.6010
C -2.2143 -2.0379 -0.2472
H -3.7235 -1.8246 1.2992
H 2.4615 2.4935 2.3004
H 2.4769 -1.3508 -2.2360
C 2.0007 0.8867 0.2579
N 2.3587 3.0370 1.4503
H 4.2112 2.3548 0.6006
C -2.7592 -2.3134 1.1583
H 3.1438 -1.6187 1.9881
H -0.6270 -0.3892 1.2073
C 1.4898 2.2832 0.5618
H -2.8471 -2.4713 -2.2869
C -0.9026 1.5134 0.2975
C 3.6790 3.2713 0.8816
H -3.2946 -3.6914 -1.0960
H 1.4170 2.8337 -0.3809
H -1.3799 3.2837 -0.8236
H -0.2269 3.2183 1.4147
H 0.1830 1.6610 2.1357
C -2.0161 -0.5367 -0.4310
C -2.6573 0.1959 -1.4287
C 0.0918 2.2006 1.1903
H -3.3446 -0.2878 -2.1066
C 2.8747 -1.6680 -0.1449
C 2.0158 0.3732 -1.0366
H -2.8920 -3.3863 1.3061
H -2.9410 2.1142 -2.3443
H -0.1413 -2.4106 0.3278
C -2.4281 1.5637 -1.5674
C 2.4585 -0.9257 -1.2423
H -4.1829 -2.1708 -1.1660
C -1.1458 0.1495 0.4230
H -0.9912 -3.8246 -0.3047
C -1.5541 2.2205 -0.7144